Distorted molecules: calculated positions (Å) and forces (meV/Å, ±9); atoms in the order of the SMILES, hydrogens last

## C[S@@](=O)[C@@H]1C[C@@H]1Cl

Energy above the relaxed shape: 153 meV

Positions:
C1 -0.545 -1.977 -0.454
S2 -1.144 -0.304 -0.713
O3 -2.513 -0.252 -0.156
C4 -0.083 0.454 0.507
C5 0.276 1.902 0.292
C6 1.325 0.849 0.175
Cl7 2.008 0.466 -1.395
H8 -1.136 -2.625 -1.097
H9 -0.702 -2.244 0.590
H10 0.507 -2.026 -0.727
H11 -0.291 0.099 1.508
H12 -0.068 2.345 -0.633
H13 0.303 2.508 1.078
H14 2.062 0.755 0.955

Forces:
C1 -29 2 -2
S2 51 1 9
O3 -27 -3 9
C4 36 -5 -71
C5 -117 -2253 -3016
C6 -43 -28 -24
Cl7 1 -5 5
H8 5 -2 0
H9 6 0 1
H10 5 1 -3
H11 -10 0 22
H12 7 -57 -21
H13 112 2346 3087
H14 4 6 3

## C=CCC[C@@H](C)Br

Energy above the relaxed shape: 6512 meV

Positions:
C1 -0.205 2.319 -1.141
C2 -1.065 1.791 -0.419
C3 -1.436 0.275 -0.303
C4 -0.578 -0.696 0.308
C5 0.650 -0.700 0.063
C6 1.645 -1.614 1.085
Br7 0.979 -1.417 -1.806
H8 -0.293 1.824 -2.242
H9 -0.201 3.285 -1.165
H10 -0.873 2.290 0.752
H11 -2.610 0.133 -0.318
H12 -1.208 -0.134 -1.580
H13 -0.973 -1.657 0.437
H14 -0.785 -0.452 1.373
H15 1.271 0.183 0.280
H16 1.121 -2.608 1.015
H17 1.621 -1.230 2.134
H18 2.625 -1.715 0.881

Forces:
C1 1189 -3260 -9040
C2 -1997 -4516 10661
C3 -3473 1350 -8442
C4 -11507 517 6779
C5 16584 -825 -516
C6 -6080 -567 328
Br7 292 396 632
H8 1220 1047 2147
H9 1508 5713 271
H10 -1679 -977 -2691
H11 2514 103 832
H12 -1021 1488 2915
H13 -1148 -1709 -1005
H14 1073 208 548
H15 -905 581 -1505
H16 881 597 568
H17 -592 -97 -824
H18 3140 -49 -1659

## COCCOB(O)O

Energy above the relaxed shape: 4716 meV

Positions:
C1 -2.192 0.153 1.294
O2 -0.741 0.242 0.941
C3 -0.055 -1.052 0.887
C4 1.348 -0.762 0.247
O5 1.182 -0.700 -1.132
B6 1.084 0.797 -1.701
O7 0.657 1.697 -1.067
O8 1.603 0.855 -2.980
H9 -2.727 -0.411 0.642
H10 -2.502 1.272 1.242
H11 -2.166 -0.220 2.266
H12 -0.024 -1.346 1.757
H13 -0.704 -1.598 0.133
H14 1.748 -0.135 0.740
H15 1.899 -1.703 0.378
H16 0.074 1.479 -0.271
H17 1.402 1.546 -3.371

Forces:
C1 3617 4479 159
O2 -897 347 -254
C3 -1186 4456 -10181
C4 -7146 -11178 -5219
O5 274 4795 -1941
B6 4862 -12172 -5440
O7 -5373 8277 7334
O8 2403 -10140 6416
H9 -1418 -1742 -2014
H10 199 -2139 320
H11 -700 -530 1681
H12 324 -3726 8747
H13 1216 -304 1186
H14 5501 9164 5711
H15 129 147 382
H16 974 59 -1047
H17 -2783 10207 -5841